Bonds broken and formed, calculated (isolated molecules, 298.15 K, bond dissociation enthalpies in kcal/mol, machine-learned potential, ±0.4 kcal/mol)

CC#CC=NN + C (methane) -> CC=NN + C#CC (propyne): ΔH 8.1 kcal/mol
  broken: C-C in CC#CC=NN 130.6, C-H in C (methane) 104.7
  formed: C-C in CC=NN 93.8, C-H in C#CC (propyne) 133.4